Isomers of C12H11NO, calculated (isolated molecules, 298.15 K, ±0.2 kcal/mol)

isomer,relative enthalpy (kcal/mol)
C#C[C@@H]1CC[C@H](c2ccncc2)C1=O,0.0
C#C[C@@H]1CC[C@@H](c2ccncc2)C1=O,0.3